Distorted molecules: calculated positions (Å), displacements from the relaxed shape (Å), forces (eV/Å, ±0.009) and work on the way back, half of force times distance (eV); atoms in the order of the SMILES, hydrogens last

## CO/C(CC(N)=O)=N/Cc1ccc(N)cc1

atom  x (Å)  y (Å)  z (Å)  dx (Å)  dy (Å)  dz (Å)  Fx (eV/Å)  Fy (eV/Å)  Fz (eV/Å)  work (eV)
C1    0.19   -1.26  3.60   -0.02   -0.04   -0.04   2.80       2.63       -2.69      0.03
O2    -0.78  -0.26  3.07   0.01    -0.02   -0.27   -4.02      -10.16     11.94      1.53
C3    -0.59  0.53   2.26   -0.08   -0.05   -0.05   2.06       9.17       -8.29      0.10
C4    -1.57  1.55   1.85   0.10    0.05    -0.21   -6.05      -10.89     7.39       1.35
C5    -2.66  0.90   1.00   0.03    -0.11   -0.04   -0.64      6.19       0.83       0.37
N6    -2.19  0.16   0.02   0.08    0.10    -0.15   5.95       -1.15      2.63       0.02
O7    -3.73  1.56   1.03   0.08    0.08    0.02    0.84       -2.72      -0.67      0.08
N8    0.47   0.46   1.64   -0.13   -0.02   -0.05   6.44       -0.37      -3.24      0.33
C9    0.93   1.33   0.58   0.04    -0.01   0.03    -9.88      -2.12      -3.00      0.23
C10   0.91   0.52   -0.80  -0.08   0.00    -0.09   6.69       -5.08      11.68      0.79
C11   0.61   0.87   -1.92  0.18    -0.10   -0.02   -7.38      8.05       -5.91      1.01
C12   0.49   0.12   -3.04  -0.04   -0.12   0.04    -1.12      2.00       -3.69      0.17
C13   1.19   -1.02  -3.06  -0.01   -0.03   0.03    -0.16      -2.09      -2.72      0.01
N14   1.32   -1.63  -4.41  -0.04   0.07    -0.14   8.64       -3.71      9.63       0.98
C15   1.77   -1.55  -1.84  0.01    -0.10   0.06    -6.41      13.18      -0.42      0.70
C16   1.65   -0.74  -0.71  -0.01   -0.03   0.02    -1.08      0.23       -2.28      0.02
H17   -0.27  -1.81  4.33   -0.08   -0.02   -0.14   -1.23      -0.52      2.08       0.09
H18   0.48   -1.96  2.84   0.10    -0.10   0.06    -0.37      -0.40      -1.08      0.03
H19   1.24   -0.82  3.80   0.10    -0.09   -0.12   -2.25      -0.12      0.28       0.12
H20   -2.36  1.60   3.21   -0.15   -0.04   0.22    1.90       0.18       -3.51      0.53
H21   -1.35  2.43   1.73   -0.02   -0.05   0.00    2.32       8.74       -1.76      0.24
H22   -2.83  -0.08  -0.59  0.07    0.12    -0.02   -3.23      -1.86      -3.99      0.18
H23   -1.13  -0.22  0.00   0.17    0.00    -0.11   -3.60      1.14       0.00       0.31
H24   0.10   2.14   0.41   -0.06   0.01    0.01    1.94       -0.83      0.08       0.06
H25   1.78   1.72   0.74   -0.07   -0.09   -0.01   6.18       2.74       1.33       0.35
H26   -0.04  1.85   -1.76  0.07    -0.07   0.15    1.31       -1.38      -1.48      0.02
H27   -0.08  0.61   -3.99  -0.16   0.00    0.00    1.65       -1.51      2.26       0.13
H28   0.66   -1.62  -4.99  0.01    -0.10   -0.02   -7.08      0.47       -5.23      0.01
H29   1.59   -2.67  -4.14  0.09    0.02    0.01    -0.76      2.61       -1.57      0.02
H30   2.14   -2.35  -1.87  -0.14   0.05    0.02    6.04       -11.75     -0.16      0.72
H31   2.14   -0.99  0.17   0.05    0.09    -0.02   0.48       -0.66      1.57       0.03

Sum of the work: 10.57 eV. Energy above the relaxed shape: 10.62 eV

## N#CC1=CC(=O)OC1=O

atom  x (Å)  y (Å)  z (Å)  dx (Å)  dy (Å)  dz (Å)  Fx (eV/Å)  Fy (eV/Å)  Fz (eV/Å)  work (eV)
N1    3.16   0.44   -0.30  -0.01   0.00    -0.01   -0.15      -0.03      0.09       0.00
C2    2.02   0.26   -0.16  -0.01   -0.01   0.02    1.01       0.14       -0.25      0.01
C3    0.64   0.06   -0.05  0.01    -0.01   0.00    -2.14      1.34       -0.63      0.02
C4    -0.39  0.93   -0.35  -0.02   0.02    0.00    1.14       -1.91      0.42       0.03
C5    -1.67  0.19   -0.03  -0.02   -0.03   -0.01   1.74       0.73       0.03       0.03
O6    -2.75  0.63   -0.15  0.01    0.02    -0.02   -1.26      -0.14      0.01       0.01
O7    -1.34  -1.04  0.51   -0.01   0.00    0.05    0.18       0.33       -0.67      0.02
C8    0.05   -1.20  0.43   0.01    0.00    -0.04   -0.55      -0.10      1.09       0.02
O9    0.58   -2.18  0.85   0.00    0.00    0.01    0.18       -0.18      -0.28      0.00
H10   -0.32  1.93   -0.77  0.01    0.02    -0.03   -0.15      -0.18      0.19       0.01

Sum of the work: 0.14 eV. Energy above the relaxed shape: 0.15 eV

## CS(=O)(=O)CC(=N)C(N)=O

atom  x (Å)  y (Å)  z (Å)  dx (Å)  dy (Å)  dz (Å)  Fx (eV/Å)  Fy (eV/Å)  Fz (eV/Å)  work (eV)
C1    -1.05  -1.87  -0.01  0.00    0.00    0.00    0.17       -1.90      3.05       0.00
S2    0.58   -1.76  0.64   0.00    0.00    0.00    -0.02      -0.05      0.05       0.00
O3    1.52   -2.03  -0.41  0.00    0.00    0.00    -0.01      0.01       -0.02      0.00
O4    0.64   -2.50  1.86   0.00    0.00    0.00    0.01       0.00       0.01       0.00
C5    0.75   -0.03  1.07   0.00    0.00    0.00    -0.03      0.01       0.04       0.00
C6    0.61   0.87   -0.12  0.00    0.00    0.00    0.05       -0.01      -0.03      0.00
N7    1.43   0.97   -1.09  0.00    0.00    0.00    -0.04      0.00       0.02       0.00
C8    -0.66  1.69   -0.18  0.00    0.00    0.00    -0.04      0.01       -0.01      0.00
N9    -0.70  2.59   -1.17  0.00    0.00    0.00    0.02       0.00       -0.01      0.00
O10   -1.56  1.49   0.63   0.00    0.00    0.00    0.01       -0.01      0.00       0.00
H11   -1.75  -1.49  0.72   0.00    0.00    0.00    0.02       -0.05      0.03       0.00
H12   -1.21  -2.92  -0.22  0.00    0.00    0.00    0.01       0.00       0.06       0.00
H13   -1.10  -1.34  -0.86  0.00    -0.05   0.08    -0.18      1.99       -3.19      0.18
H14   1.75   0.03   1.50   0.00    0.00    0.00    0.00       0.00       -0.01      0.00
H15   0.01   0.20   1.83   0.00    0.00    0.00    0.02       0.00       -0.02      0.00
H16   2.21   0.32   -0.98  0.00    0.00    0.00    0.01       -0.01      0.00       0.00
H17   -1.54  3.12   -1.32  0.00    0.00    0.00    0.00       0.00       0.00       0.00
H18   0.06   2.61   -1.83  0.00    0.00    0.00    -0.01      -0.01      0.01       0.00

Sum of the work: 0.18 eV. Energy above the relaxed shape: 0.15 eV